## Calculated conformers of CP(C)COC(=O)/C=C\c1ccc(Cl)cc1 (isolated molecules, atoms numbered as in the SMILES, hydrogens last, from a machine-learned potential, ±0.1 kcal/mol)

{"conformer": "1", "shape": "C1-P2-C4-O5 -51°; P2-C4-O5-C6 -174°; C4-O5-C6-O7 4°; O5-C6-C8-C9 47°; C8-C9-C10-C11 -140°", "delta_e_kcal_per_mol": 0.00}
{"conformer": "2", "shape": "C1-P2-C4-O5 51°; P2-C4-O5-C6 -101°; C4-O5-C6-O7 -2°; O5-C6-C8-C9 -175°; C8-C9-C10-C11 -9°", "delta_e_kcal_per_mol": 0.17}
{"conformer": "3", "shape": "C1-P2-C4-O5 51°; P2-C4-O5-C6 -99°; C4-O5-C6-O7 -3°; O5-C6-C8-C9 -166°; C8-C9-C10-C11 168°", "delta_e_kcal_per_mol": 0.20}
{"conformer": "4", "shape": "C1-P2-C4-O5 -52°; P2-C4-O5-C6 -104°; C4-O5-C6-O7 -5°; O5-C6-C8-C9 -14°; C8-C9-C10-C11 -124°", "delta_e_kcal_per_mol": 0.33}
{"conformer": "5", "shape": "C1-P2-C4-O5 -59°; P2-C4-O5-C6 -175°; C4-O5-C6-O7 -6°; O5-C6-C8-C9 13°; C8-C9-C10-C11 -121°", "delta_e_kcal_per_mol": 1.35}